## Isomers (calculated, isolated molecules, 298.15 K)

### C7H12N2S (±0.8 kJ/mol)

isomer: ΔH relative to the lowest isomer listed (kJ/mol)
CN(C)[C@H]1SCC[C@@H]1C#N: 0
CN(C)[C@H]1SCC[C@H]1C#N: 3

### C7H10BrFO (±0.8 kJ/mol)

O=C[C@H]1CC[C@@H](Br)[C@H](F)C1: 0
O=C[C@H]1CC[C@H](Br)[C@@H](F)C1: 1
O=C[C@H]1CC[C@H](Br)[C@H](F)C1: 4
O=C[C@H]1CC[C@@H](Br)[C@@H](F)C1: 6

### C8H8F4N8OS3 (±1.4 kJ/mol)

CC(C)NN(/C(OC(F)(F)F)=C(/F)Sc1nnns1)c1nnsn1: 0
CC(C)NN(/C(OC(F)(F)F)=C(\F)Sc1nnns1)c1nnsn1: 1

### C10H9N3 (±2 kJ/mol)

Nc1nccc(-c2ccccc2)n1: 0
Nc1ccnc(-c2ccccc2)n1: 3
c1ccc2nc3c(nc2c1)CCN3: 27
Nc1cnc(-c2ccccc2)nc1: 45
N#Cc1cccc2cc(CN)[nH]c12: 47
c1cc2c3c(ccc2cn1)NCN3: 79
N#CC[C@H](N)c1ccc(C#N)cc1: 92
C[C@](N)(C#N)c1ccc(C#N)cc1: 95
N#Cc1ccc(C[C@H](N)C#N)cc1: 99
N#CC(C#N)Cc1ccc(N)cc1: 109
C=Cc1cc(-c2ccncc2)[nH]n1: 155
N#Cc1ccc(C2=NNCC2)cc1: 158

### C9H12O2 (±0.9 kJ/mol)

CC(=O)[C@@H]1C=C[C@H](CO)C=C1: 0
CC(=O)[C@@H]1C=C[C@@H](CO)C=C1: 6

### C6H12N3O2P (±2 kJ/mol)

COc1c(O)n[nH]c1NP(C)C: 0
CP(C)COc1onc(N)c1N: 83

### C12H12BrFN4O (±1.2 kJ/mol)

CC(=O)c1cc(F)nc(NC#C[C@H]2C[C@H](Br)CN2)n1: 0
CC(=O)c1cc(F)nc(NC#C[C@H]2C[C@@H](Br)CN2)n1: 0

### C12H18N4O (±1.1 kJ/mol)

c1ncnc(O[C@H]2CC[C@@H]3NCCC[C@H]3C2)n1: 0
c1ncnc(O[C@H]2CC[C@H]3NCCC[C@H]3C2)n1: 9
c1ncnc(O[C@H]2CC[C@H]3NCCC[C@@H]3C2)n1: 24
c1ncnc(O[C@H]2CC[C@@H]3NCCC[C@@H]3C2)n1: 31